A distorted molecule: calculated positions (Å) and forces (eV/Å, ±0.009); atoms in the order of the SMILES, hydrogens last

# C=C[C@H](c1ccc(N)cc1)[S@@](C)=O

Energy above the relaxed shape: 2.49 eV

atom x y z Fx Fy Fz
C1 1.70 2.19 -0.42 8.67 7.84 -5.97
C2 0.96 2.51 0.47 -6.80 -0.14 6.93
C3 0.12 1.35 0.93 -1.14 -0.21 1.07
C4 0.21 0.09 0.13 -0.08 0.00 0.07
C5 0.67 -1.09 0.70 0.00 0.05 0.04
C6 0.73 -2.27 -0.02 0.00 -0.04 -0.04
C7 0.32 -2.31 -1.35 0.02 -0.03 0.02
N8 0.31 -3.51 -2.06 0.02 -0.01 -0.03
C9 -0.15 -1.13 -1.94 0.00 0.04 0.02
C10 -0.20 0.05 -1.21 -0.04 -0.08 0.00
S11 -1.62 1.95 0.98 0.03 -0.21 -0.01
C12 -2.30 0.54 1.87 -0.09 0.03 -0.01
O13 -1.64 3.09 1.92 0.05 0.08 0.04
H14 2.45 3.34 -0.76 -1.81 -3.12 0.67
H15 2.07 1.55 -1.05 0.92 -4.16 -2.49
H16 0.78 3.43 1.00 0.35 0.03 -0.36
H17 0.35 1.15 1.98 -0.05 -0.08 0.04
H18 1.00 -1.08 1.74 -0.01 0.00 -0.01
H19 1.10 -3.18 0.45 0.00 0.01 0.00
H20 0.36 -3.40 -3.06 0.00 0.00 0.02
H21 0.98 -4.19 -1.73 -0.02 0.02 -0.01
H22 -0.48 -1.15 -2.97 -0.01 0.00 -0.02
H23 -0.56 0.95 -1.69 -0.02 0.01 -0.02
H24 -1.77 0.45 2.82 0.01 0.00 0.00
H25 -3.35 0.77 2.05 0.00 -0.02 0.01
H26 -2.20 -0.36 1.28 0.00 0.00 0.00

Bond to hydrogen, length, relaxed length, force on H away from its neighbour:
C1–H14 1.41 1.09 -3.66
C1–H15 0.97 1.08 4.71
C2–H16 1.08 1.08 -0.21
C3–H17 1.09 1.09 0.04
C5–H18 1.09 1.09 -0.01
C6–H19 1.09 1.09 -0.01
N8–H20 1.01 1.01 -0.02
N8–H21 1.01 1.01 -0.03
C9–H22 1.08 1.08 0.02
C10–H23 1.08 1.08 0.02
C12–H24 1.09 1.09 0.00
C12–H25 1.09 1.09 0.00
C12–H26 1.08 1.08 0.00